# Bond strengths (calculated, isolated molecules, 298.15 K, from a machine-learned potential, ±1.9 kJ/mol)

## CSC1CCOC1

bond,radicals formed,bond dissociation enthalpy (kJ/mol)
C-S,C[S] + [CH]1CCOC1,296.9
C-S,[CH3] + [S]C1CCOC1,311.1
C-H,CS[C]1CCOC1 + [H],384.9
C-H,CSC1[CH]OCC1 + [H],385.2
C-H,[CH2]SC1CCOC1 + [H],392.0
C-H,CSC1C[CH]OC1 + [H],393.6
C-H,CSC1[CH]COC1 + [H],405.9

## CSC1COC(Br)C1

bond,radicals formed,bond dissociation enthalpy (kJ/mol)
C-Br,CSC1C[CH]OC1 + [Br],290.2
C-S,C[S] + BrC1C[CH]CO1,295.8
C-S,[CH3] + [S]C1COC(Br)C1,311.7
C-H,CS[C]1COC(Br)C1 + [H],384.9
C-H,[CH2]SC1COC(Br)C1 + [H],393.0
C-H,CSC1[CH]C(Br)OC1 + [H],395.3
C-H,CSC1[CH]OC(Br)C1 + [H],400.6
C-H,CSC1CO[C](Br)C1 + [H],406.5

## CSC1COC(C(C)(C)C)C1

bond,radicals formed,bond dissociation enthalpy (kJ/mol)
C-S,C[S] + CC(C)(C)C1C[CH]CO1,297.6
C-S,[CH3] + CC(C)(C)C1CC([S])CO1,309.4
C-C,CSC1C[CH]OC1 + C[C](C)C,349.3
C-C,CSC1COC([C](C)C)C1 + [CH3],368.0
C-H,CS[C]1COC(C(C)(C)C)C1 + [H],384.5
C-H,CSC1[CH]OC(C(C)(C)C)C1 + [H],387.8
C-H,CSC1CO[C](C(C)(C)C)C1 + [H],390.7
C-H,[CH2]SC1COC(C(C)(C)C)C1 + [H],391.8
C-H,CSC1[CH]C(C(C)(C)C)OC1 + [H],405.7
C-H,[CH2]C(C)(C)C1CC(SC)CO1 + [H],426.7